Relaxed molecules, computed positions (Å). Atoms in no particular order

17
C5H8O4
H 1.323 -0.289 -1.436
C -0.233 -1.055 2.517
C 1.051 1.888 -1.229
C -0.184 -1.397 1.059
H 0.254 -0.089 2.643
C 0.605 0.496 -1.232
H 0.336 2.676 -1.434
H -1.256 -0.978 2.874
O -1.287 -0.845 0.458
O 0.838 1.191 -0.002
C -0.824 0.173 -1.536
H -1.473 0.987 -1.208
H -0.956 0.004 -2.606
O 0.667 -2.009 0.489
H 0.313 -1.809 3.073
H 2.084 2.111 -1.458
O -1.257 -1.055 -0.968

SMILES: CC(=O)OOC[C@H]1CO1

25
C13H11N
H 0.115 3.193 -2.103
C 2.676 -3.676 1.132
C 1.582 -1.708 2.096
H 1.106 2.315 -0.105
H 1.976 -1.982 3.064
H 0.183 -0.749 -1.375
H 1.583 -2.777 -1.126
N 3.329 -4.625 1.251
C 1.359 -2.156 -0.271
C -0.446 2.492 -1.498
C -2.494 1.138 -1.073
H -2.492 -0.063 0.641
C 1.865 -2.502 0.985
H -1.768 1.731 -2.989
C 0.796 -0.573 1.945
C 0.106 2.008 -0.386
H -2.433 3.031 -2.049
C 0.287 -0.217 0.699
H 0.577 0.043 2.807
C -1.944 0.653 0.039
C -0.570 1.023 0.528
C -1.819 2.128 -1.970
C 0.577 -1.020 -0.405
H -3.488 0.814 -1.355
H -0.666 1.477 1.520

SMILES: N#Cc1ccc(C2C=CCC=C2)cc1

22
C9H9FO2S
H -0.708 1.311 -2.573
C 2.256 2.222 0.761
H -1.256 -3.633 1.669
H -0.649 3.152 -0.597
H 3.116 2.321 1.400
H 0.486 0.004 -2.496
C -1.453 -2.147 0.100
H 0.882 -2.868 2.568
C -0.736 -2.786 1.240
H 0.942 -1.517 1.299
C 0.603 1.425 -0.895
S 2.093 0.856 -0.258
C 0.427 -2.365 1.727
F -1.825 -3.118 -0.801
H -2.366 -1.635 0.399
C 0.256 2.622 -0.333
O -2.396 -0.075 -1.285
H 1.115 4.005 1.168
C -1.211 -0.240 -1.242
C -0.177 0.636 -1.907
C 1.205 3.081 0.619
O -0.603 -1.248 -0.559

SMILES: C=C[C@H](F)OC(=O)Cc1cccs1

34
C15H18O
H -1.108 0.528 2.461
H -0.909 1.879 -1.796
C -0.385 -2.222 -1.217
H 2.525 0.869 2.758
C -0.825 0.820 -1.573
C -0.457 1.256 1.967
H -0.590 -4.197 -0.422
C 1.709 -3.268 -2.723
C 0.763 0.489 1.382
C -2.258 1.400 0.182
H 2.522 -3.667 -3.313
C 1.364 -1.929 -2.840
H -3.007 0.882 0.780
C 1.454 0.676 2.748
H 1.234 -0.155 3.416
C -1.287 2.120 1.074
H 0.603 -0.517 1.004
H -1.202 -1.827 -0.635
H 1.911 -1.292 -3.522
H 1.246 1.089 0.613
H 0.127 2.028 4.016
C 0.317 -1.377 -2.089
H 0.586 0.557 -3.029
O -1.635 0.366 -0.586
C -1.230 3.454 1.055
H -0.584 4.006 1.722
H 1.275 -5.136 -1.753
C 0.027 0.044 -2.257
H -2.767 2.100 -0.486
H 0.945 2.788 2.634
H -1.845 4.026 0.375
C -0.037 -3.563 -1.101
C 0.504 1.865 3.007
C 1.010 -4.093 -1.849

SMILES: C=C(CO/C=C\c1ccccc1)C1CCC1

15
C5H6ClNO2
H -0.644 -1.860 0.772
C 0.262 -0.792 -0.876
H -0.859 -0.268 -2.614
C -0.204 0.110 1.386
C 1.183 1.965 1.064
H -1.723 -0.026 -1.066
C -1.035 -0.666 -1.620
H -1.501 -1.650 -1.693
C 0.152 -1.137 0.608
O -1.314 0.378 1.765
N 0.910 0.919 1.695
Cl 0.287 2.588 -0.291
O 1.343 -0.626 -1.391
H 2.028 2.587 1.323
H 1.113 -1.522 0.940

SMILES: CC(=O)CC(=O)/N=C\Cl

27
C10H14O2Si
H -0.261 2.580 0.807
H -2.226 -0.589 -4.067
Si -0.748 -2.567 -1.082
H 0.648 -2.962 -1.370
H -1.628 0.577 0.484
H 2.664 4.507 1.522
C -0.068 -0.811 0.959
H -0.574 -0.274 -2.266
O -2.628 -0.745 -1.997
H 1.719 -1.896 1.462
C 1.844 3.821 1.339
C 0.187 1.609 0.953
C -1.234 -1.132 -2.173
C -0.902 -2.036 0.709
O 2.377 2.523 1.504
C 1.281 -0.916 1.318
H -0.600 -2.856 1.362
H -1.659 -3.690 -1.396
C 2.068 0.208 1.495
C -0.592 0.465 0.777
H -2.624 -2.276 -3.463
H 1.041 4.012 2.054
H 1.468 3.969 0.325
H 3.109 0.124 1.775
H -1.956 -1.831 0.908
C -2.228 -1.293 -3.245
C 1.524 1.480 1.311

SMILES: COc1ccc(C[SiH2][C@H]2CO2)cc1